Reaction thermochemistry (calculated, gas phase, 298.15 K, ±0.03 eV)

| reaction | heat of reaction (eV) |
| --- | --- |
| CN(C)C1CCN(N)CC1 + chlorine, ClCl → CN(CCl)C1CCN(N)CC1 + hydrogen chloride, Cl | -1.531 |
| CN(C)C1CCN(N)CC1 + chlorine, ClCl → CN(C)C1CCN(N)CC1Cl + hydrogen chloride, Cl | -1.299 |